Geometry and vibrations, computed (gas phase, Å, at the energy minimum)

N#C[C@H]1C[C@@]([N+](=O)[O-])([C@@](NN)(Oc2cscn2)[N+](=O)[O-])CN1, C9H11N7O5S

33
C9H11N7O5S
N -1.543 0.893 -0.780
H 1.049 1.269 0.968
C 1.060 0.307 2.944
N -0.964 2.178 -0.607
H 0.457 1.556 -5.039
O -2.144 -1.349 -1.821
S 1.359 -0.687 -4.645
C 1.314 -1.109 -2.993
O 0.670 -0.074 -0.928
N 0.713 -1.114 3.006
N -1.835 -0.322 1.739
C 0.788 -0.068 -2.289
C 2.518 0.466 2.812
N -1.232 -1.448 -1.024
H -0.307 1.741 1.980
C 0.663 0.830 -4.269
H -0.476 2.437 -1.459
H 0.752 0.802 3.862
H -0.281 -2.390 1.655
H -1.908 0.727 -1.710
H 1.650 -2.059 -2.616
C 0.339 0.917 1.707
H -1.723 2.822 -0.441
O -0.650 -2.475 -0.737
O -2.035 0.312 2.763
H 1.188 -1.626 1.032
H -0.065 -1.227 3.642
C 0.309 -1.481 1.659
N 0.413 1.034 -3.004
O -2.631 -1.085 1.219
N 3.657 0.613 2.678
C -0.456 -0.248 1.112
C -0.647 -0.140 -0.413

Frequencies (harmonic, cm-1): 17, 33, 40, 54, 66, 88, 101, 118, 160, 167, 169, 196, 218, 236, 240, 263, 279, 317, 338, 352, 375, 385, 427, 434, 457, 494, 520, 534, 577, 589, 635, 651, 681, 694, 729, 745, 765, 770, 791, 804, 815, 827, 846, 853, 873, 894, 897, 932, 945, 975, 997, 1030, 1040, 1057, 1074, 1104, 1146, 1169, 1172, 1194, 1242, 1256, 1266, 1309, 1317, 1331, 1346, 1354, 1363, 1381, 1383, 1402, 1453, 1468, 1487, 1495, 1510, 1558, 1608, 1633, 1677, 2293, 3089, 3109, 3135, 3176, 3198, 3239, 3273, 3460, 3531, 3541, 3591
Zero-point energy: 6.436 eV
Entropy at 298.15 K (vibrations below 60 cm^-1 counted as 60): 606.0 J/(mol K)
Rotational constants (GHz): 0.434, 0.208, 0.177

N#C[C@H]1C[C@]1(C(=O)O)C(F)F, C6H5F2NO2

16
C6H5F2NO2
H -1.519 -1.933 -1.774
H -0.604 2.080 0.615
C -0.612 -1.294 -0.274
O -1.281 -1.069 -1.412
C 0.847 0.842 -0.487
F -0.875 -0.333 2.511
H 0.881 -1.097 1.981
O -0.442 -2.384 0.203
H -1.271 1.316 -0.919
N 1.465 0.193 -2.924
C 0.267 -0.221 1.793
C -0.536 1.304 -0.132
H 1.664 1.280 0.066
F 0.918 0.881 2.253
C 1.176 0.478 -1.841
C -0.080 -0.043 0.340

Frequencies (harmonic, cm-1): 57, 76, 112, 119, 180, 237, 247, 302, 373, 415, 471, 522, 552, 560, 607, 668, 752, 785, 846, 925, 945, 1002, 1082, 1096, 1104, 1128, 1150, 1175, 1265, 1299, 1382, 1405, 1420, 1455, 1493, 1813, 2300, 3142, 3171, 3203, 3274, 3772
Zero-point energy: 2.968 eV
Entropy at 298.15 K (vibrations below 60 cm^-1 counted as 60): 418.3 J/(mol K)
Rotational constants (GHz): 1.629, 0.949, 0.711